Calculated conformers (isolated molecules, atoms numbered as in the SMILES, hydrogens last, machine-learned potential, ±0.4 kJ/mol)

Clc1cnc(CC[C@H]2CC[C@@H]3SCCOC[C@@H]23)[nH]1:

conformer,shape,relative energy (kJ/mol)
1,N4-C5-C6-C7 -63°; C5-C6-C7-C8 -62°; C6-C7-C8-C9 167°,0.00
2,N4-C5-C6-C7 -38°; C5-C6-C7-C8 -83°; C6-C7-C8-C9 61°,0.01
3,N4-C5-C6-C7 95°; C5-C6-C7-C8 179°; C6-C7-C8-C9 63°,0.52
4,N4-C5-C6-C7 -13°; C5-C6-C7-C8 176°; C6-C7-C8-C9 166°,2.18
5,N4-C5-C6-C7 107°; C5-C6-C7-C8 -63°; C6-C7-C8-C9 153°,2.71

CSC(=O)N1CCC[C@H]1C#C[C@H]1CC[C@H]2CCCCN[C@H]2C1:

conformer,shape,relative energy (kJ/mol)
1,C1-S2-C3-O4 4°; S2-C3-N5-C6 -179°; C11 on C12 equatorial; C16 on C15 axial; N20 on C21 equatorial,0.00
2,C1-S2-C3-O4 3°; S2-C3-N5-C6 -180°; C11 on C12 equatorial; C16 on C15 axial; N20 on C21 equatorial,0.07
3,C1-S2-C3-O4 4°; S2-C3-N5-C6 179°; C11 on C12 equatorial; C16 on C15 axial; N20 on C21 equatorial,0.07
4,C1-S2-C3-O4 -1°; S2-C3-N5-C6 -2°; C11 on C12 equatorial; C16 on C15 axial; N20 on C21 equatorial,0.20
5,C1-S2-C3-O4 -1°; S2-C3-N5-C6 -13°; C11 on C12 equatorial; C16 on C15 axial; N20 on C21 equatorial,5.87

CSC(=O)N1CCC[C@H]1C#C[C@H]1CC[C@@H]2CCCCN[C@H]2C1:

conformer,shape,relative energy (kJ/mol)
1,C1-S2-C3-O4 3°; S2-C3-N5-C6 -180°; C11 on C12 equatorial; C16 on C15 equatorial; N20 on C21 equatorial,0.00
2,C1-S2-C3-O4 0°; S2-C3-N5-C6 -2°; C11 on C12 equatorial; C16 on C15 equatorial; N20 on C21 equatorial,3.53
3,C1-S2-C3-O4 3°; S2-C3-N5-C6 -180°; C11 on C12 equatorial; C16 on C15 equatorial; N20 on C21 equatorial,4.58
4,C1-S2-C3-O4 4°; S2-C3-N5-C6 -178°; C11 on C12 equatorial; C16 on C15 equatorial; N20 on C21 equatorial,4.62
5,C1-S2-C3-O4 -1°; S2-C3-N5-C6 -2°; C11 on C12 equatorial; C16 on C15 equatorial; N20 on C21 equatorial,5.59